Conformers of CC(C)(C)C/C=C\C(F)F (calculated, gas phase, atoms numbered as in the SMILES, hydrogens last, ±0.004 eV)

| conformer | shape | relative energy (eV) |
| --- | --- | --- |
| 1 | C1-C2-C5-C6 66°; C2-C5-C6-C7 -102°; C6-C7-C8-F9 -126° | 0.000 |
| 2 | C1-C2-C5-C6 -66°; C2-C5-C6-C7 104°; C6-C7-C8-F9 -120° | 0.000 |